A distorted molecule, computed positions (Å) and forces (eV/Å, ±0.009). Atoms in the order of the SMILES, hydrogens last

C#C[C@@H]1CO[C@@H](OO)C1

Energy above the relaxed shape: 0.389 eV

17
positions, forces
C -3.162 -0.786 0.982 -4.637 -2.126 1.958
C -2.146 -0.334 0.593 1.965 0.851 -0.679
C -0.899 0.177 0.095 1.203 -1.808 0.150
C -0.362 -0.672 -1.092 1.708 3.050 -0.003
O 1.125 -0.516 -1.022 -1.471 -0.384 -0.074
C 1.476 0.165 0.176 0.758 -2.027 -0.238
O 1.672 1.488 -0.091 0.279 1.224 -0.017
O 2.813 1.586 -0.961 0.546 0.426 0.741
C 0.290 0.072 1.089 -0.480 0.532 0.173
H -4.124 -1.229 1.395 2.052 0.979 -0.932
H -1.011 1.187 -0.165 -0.077 1.350 -0.604
H -0.685 -0.279 -2.059 0.027 -0.117 0.144
H -0.592 -1.676 -1.007 -0.440 -1.970 0.296
H 2.415 -0.356 0.520 -0.837 0.818 -0.137
H 2.472 1.228 -1.771 -0.464 -0.396 -0.719
H 0.303 -0.879 1.605 -0.116 -0.209 0.043
H 0.285 0.883 1.823 -0.017 -0.197 -0.100